Reaction enthalpies from bond strengths (computed, gas phase, 298.15 K, bond dissociation enthalpies in kJ/mol, ±2 kJ/mol)

C#CCC(C)OC(=O)CS(C)=O + [H][H] (hydrogen) -> C#CCCC + CS(=O)CC(=O)O: ΔH -62.9 kJ/mol
  broken: C-O in C#CCC(C)OC(=O)CS(C)=O 394.1, H-H in [H][H] (hydrogen) 435.4
  formed: C-H in C#CCCC 417.0, O-H in CS(=O)CC(=O)O 475.4